# Geometry, computed (gas phase, Å, at the energy minimum)

## CS[C@H]1C[C@@H](C)CC[C@H]1NC(C)=O, C10H19NOS

32
CS[C@H]1C[C@@H](C)CC[C@H]1NC(C)=O C10H19NOS
H 1.855 1.062 -3.047
O -1.679 -2.702 0.732
H 0.367 0.707 4.407
H -2.280 0.822 -0.762
H 1.702 2.797 -2.768
C 0.189 1.592 -1.782
S 1.073 1.104 2.197
N 0.056 -1.265 0.521
H -2.096 -0.908 -1.012
C 0.522 -3.601 1.000
C -1.544 0.017 -0.854
H -0.520 2.424 -1.695
H 1.710 0.698 -0.561
H -1.179 0.393 -2.942
C 1.139 1.879 -2.935
H -1.548 -0.190 1.270
C 0.955 1.485 -0.466
H 0.466 -3.878 2.052
H 0.091 -0.520 -2.144
H 1.493 2.413 -0.262
C -0.800 -0.092 0.479
H 0.239 -4.470 0.412
H -0.530 -0.342 3.296
H -0.672 1.999 0.837
H 1.014 -1.119 0.799
H 1.543 -3.313 0.761
C -0.476 -2.499 0.742
H -0.965 1.379 3.455
C -0.607 0.313 -2.016
C 0.032 1.172 0.712
H 0.596 1.979 -3.874
C -0.145 0.664 3.448

Rotational constants (GHz): 0.773, 0.564, 0.395

## CS[C@H]1C[C@@H](C)CC[C@@H]1NC(C)=O, C10H19NOS

32
CS[C@H]1C[C@@H](C)CC[C@@H]1NC(C)=O C10H19NOS
C -0.473 -0.318 -0.030
C 0.691 -0.011 -0.970
H 0.388 -2.122 0.738
H 2.626 0.918 -0.897
H -3.477 -2.017 -2.036
C 2.297 -0.096 0.987
C -2.818 -0.954 -0.257
H 2.981 1.601 2.131
H 1.084 -0.960 -1.350
C 1.802 0.711 -0.213
S 0.198 0.851 -2.492
H -1.637 1.912 -1.322
C 3.379 0.663 1.739
H -0.855 0.620 0.386
H -0.826 -1.388 1.786
H -1.015 2.852 -2.686
H 4.221 0.902 1.089
H -4.449 -0.608 -1.573
H 1.476 -1.075 2.725
H 1.429 1.677 0.142
H -1.438 -1.062 -1.748
H 3.754 0.081 2.581
C -0.734 2.244 -1.830
N -1.550 -0.968 -0.751
C 0.020 -1.172 1.135
C 1.127 -0.456 1.897
C -3.886 -1.461 -1.195
O -3.075 -0.552 0.866
H 0.727 0.463 2.338
H -0.126 2.845 -1.159
H -4.570 -2.092 -0.636
H 2.726 -1.031 0.606

Rotational constants (GHz): 0.921, 0.492, 0.359

## C#Cc1cc(N(C)CF)c(CC)c(S(C)(=O)=O)n1, C12H15FN2O2S

33
C#Cc1cc(N(C)CF)c(CC)c(S(C)(=O)=O)n1 C12H15FN2O2S
H -0.984 -3.116 0.756
F 0.870 -3.862 0.990
H 1.200 -3.297 -2.131
H -0.882 3.866 1.516
H -0.098 -0.607 -2.565
H 0.966 -1.799 1.979
S -0.401 2.933 -0.595
C -2.119 -0.204 -1.959
H 1.603 0.527 5.654
H -2.677 0.564 -1.428
H 2.327 -2.694 -0.899
C -0.071 0.184 -0.584
C -0.130 -3.358 0.130
C 0.665 0.323 2.080
H -0.356 -4.170 -0.557
C 0.006 1.361 0.168
C -0.201 4.103 0.706
C 1.427 -2.461 -1.471
C 0.668 -0.913 1.439
C 1.026 0.421 3.464
C 1.333 0.472 4.629
O -1.788 2.899 -0.965
O 0.585 3.201 -1.603
N 0.278 -2.224 -0.597
H 1.620 -1.580 -2.076
C 0.303 -0.986 0.097
N 0.353 1.459 1.444
H -0.475 1.097 -2.475
H 0.828 4.100 1.045
H -2.282 -1.165 -1.473
C -0.629 0.141 -1.981
H -0.460 5.051 0.239
H -2.504 -0.265 -2.976

Rotational constants (GHz): 0.515, 0.300, 0.210

## FC(F)(F)O/C=C/c1cccc(C2CC2)c1, C12H11F3O

27
FC(F)(F)O/C=C/c1cccc(C2CC2)c1 C12H11F3O
C 2.252 0.659 -2.110
H -4.667 -0.779 1.676
F 3.041 -0.079 -4.631
H 2.780 -0.275 -1.993
H -1.204 1.358 -0.348
O 2.736 1.504 -3.098
C -3.104 0.083 2.997
H -3.263 -1.894 2.001
C -1.285 -0.159 1.160
C 1.337 -0.758 0.365
C -2.669 0.193 1.557
C -0.576 -1.193 1.773
C 1.214 1.050 -1.376
F 4.687 0.468 -3.373
H -2.368 -0.276 3.701
H -3.094 1.015 0.999
C 0.724 -1.484 1.376
C 3.591 0.941 -3.972
C -0.662 0.558 0.140
H -1.029 -1.769 2.568
F 3.951 1.863 -4.841
C -3.638 -0.881 1.985
C 0.639 0.268 -0.278
H 2.360 -0.976 0.094
H 0.748 1.997 -1.618
H 1.269 -2.277 1.870
H -3.768 0.843 3.378

Rotational constants (GHz): 1.796, 0.165, 0.158